Geometry of C#CCN[C@H]1C[C@@H](F)C[C@H](C(C)=O)S1, C10H14FNOS, calculated (gas phase, Å, at the energy minimum):

28
C10H14FNOS
C 1.6621 2.7310 -0.6657
C 1.1673 2.4591 0.4003
C 0.4930 2.2010 1.6800
N -0.6782 1.3422 1.5841
C -0.4668 -0.0631 1.7964
C -1.7640 -0.8352 1.5858
C -2.2079 -0.9721 0.1408
F -2.5546 0.3041 -0.3460
C -1.1842 -1.5646 -0.8020
C 0.1320 -0.8109 -0.7930
C 1.1366 -1.4036 -1.7712
C 2.3332 -0.5549 -2.1042
O 0.9543 -2.4934 -2.2644
S 0.9051 -0.8633 0.8535
H 2.1134 2.9658 -1.5977
H 1.1997 1.7480 2.3758
H 0.1949 3.1606 2.1038
H -1.2034 1.5155 0.7391
H -0.1321 -0.2054 2.8260
H -2.5581 -0.3399 2.1464
H -1.6375 -1.8412 1.9863
H -3.1252 -1.5596 0.1042
H -1.0020 -2.6043 -0.5298
H -1.6007 -1.5615 -1.8104
H -0.0078 0.2439 -1.0473
H 3.0911 -1.1620 -2.5892
H 2.7284 -0.0690 -1.2137
H 2.0114 0.2328 -2.7881

Rotational constants (GHz): 0.707, 0.604, 0.423